# Acidities, calculated (gas phase, 298.15 K, ±2 kJ/mol)

## CCC1CC(N(C)C)C(=O)O1

| ion formed | atom | deprotonation enthalpy (kJ/mol) |
| --- | --- | --- |
| CCC1C[C-](N(C)C)C(=O)O1 | C | 1534 |

## CCC1CC(N(C)C)OC1=O

| ion formed | atom | deprotonation enthalpy (kJ/mol) |
| --- | --- | --- |
| CC[C-]1CC(N(C)C)OC1=O | C | 1530 |

## CCC1CC(N)OC1=O

| ion formed | atom | deprotonation enthalpy (kJ/mol) |
| --- | --- | --- |
| CC[C-]1CC(N)OC1=O | C | 1534 |

## CCC1CC(NC(C)=O)C(=O)O1

| ion formed | atom | deprotonation enthalpy (kJ/mol) |
| --- | --- | --- |
| CCC1CC([N-]C(C)=O)C(=O)O1 | N | 1466 |
| CCC1C[C-](NC(C)=O)C(=O)O1 | C | 1500 |
| [CH2-]C(=O)NC1CC(CC)OC1=O | C | 1546 |